Calculated deprotonation enthalpies (gas phase, 298.15 K, machine-learned potential, ±0.02 eV):

**CCC1CCCCC1CN**

| ion formed | atom | deprotonation enthalpy (eV) |
| --- | --- | --- |
| CCC1CCCCC1C[NH-] | N | 17.052 |

**CCC1CCCCC1CO**

| ion formed | atom | deprotonation enthalpy (eV) |
| --- | --- | --- |
| CCC1CCCCC1C[O-] | O | 16.173 |